Vibrations, calculated (isolated molecules, harmonic)

CC(=O)N(C)Cc1ccc([N+](=O)[O-])cc1, C10H12N2O3:

Frequencies (harmonic, cm-1): 18, 41, 50, 64, 75, 110, 134, 179, 203, 253, 287, 305, 353, 406, 418, 428, 465, 526, 548, 592, 597, 640, 655, 711, 746, 781, 817, 858, 872, 888, 948, 986, 1001, 1012, 1036, 1042, 1058, 1119, 1133, 1156, 1165, 1198, 1229, 1239, 1311, 1337, 1349, 1383, 1388, 1397, 1446, 1456, 1468, 1480, 1488, 1501, 1510, 1533, 1541, 1586, 1650, 1655, 1717, 3024, 3053, 3058, 3085, 3126, 3138, 3173, 3179, 3182, 3198, 3235, 3236
Zero-point energy: 134.7 kcal/mol
Entropy at 298.15 K (vibrations below 60 cm^-1 counted as 60): 507.6 J/(mol K)
Rotational constants (GHz): 1.432, 0.281, 0.260

COc1cc2cscc2cc1/C=N/[C@H]1CCCc2cccnc21, C19H18N2OS:

Frequencies (harmonic, cm-1): 9, 26, 40, 62, 83, 86, 121, 136, 159, 180, 200, 239, 254, 260, 316, 324, 342, 353, 364, 384, 387, 435, 445, 457, 481, 502, 531, 546, 576, 596, 615, 638, 640, 673, 702, 740, 748, 761, 762, 790, 807, 808, 836, 847, 870, 879, 895, 904, 907, 924, 961, 970, 984, 997, 1001, 1032, 1069, 1073, 1100, 1117, 1135, 1140, 1182, 1183, 1185, 1193, 1200, 1214, 1221, 1241, 1254, 1256, 1268, 1285, 1291, 1304, 1339, 1359, 1369, 1374, 1381, 1393, 1416, 1427, 1470, 1475, 1486, 1489, 1493, 1502, 1504, 1512, 1520, 1551, 1560, 1620, 1636, 1660, 1691, 3005, 3015, 3022, 3030, 3050, 3070, 3089, 3090, 3098, 3101, 3158, 3168, 3172, 3198, 3206, 3218, 3249, 3251
Zero-point energy: 207.2 kcal/mol
Entropy at 298.15 K (vibrations below 60 cm^-1 counted as 60): 596.6 J/(mol K)
Rotational constants (GHz): 0.397, 0.118, 0.106

CCC#CCC(F)(F)F, C6H7F3:

Frequencies (harmonic, cm-1): 1, 56, 59, 168, 175, 260, 320, 354, 365, 379, 524, 541, 549, 666, 775, 790, 852, 932, 984, 1094, 1114, 1151, 1167, 1191, 1295, 1298, 1322, 1361, 1406, 1418, 1472, 1490, 1505, 1514, 2327, 3049, 3052, 3072, 3086, 3122, 3133, 3136
Zero-point energy: 75.1 kcal/mol
Entropy at 298.15 K (vibrations below 60 cm^-1 counted as 60): 410.5 J/(mol K)
Rotational constants (GHz): 3.619, 0.706, 0.667

CC(C)(C)[C@H]1C[C@H]2CC[C@H]3SCO[C@@]23C1, C13H22OS:

Frequencies (harmonic, cm-1): 56, 58, 88, 124, 192, 210, 222, 240, 264, 270, 275, 299, 310, 343, 374, 382, 397, 451, 481, 501, 526, 569, 586, 605, 695, 712, 734, 751, 813, 845, 859, 882, 928, 948, 949, 957, 959, 966, 988, 998, 1006, 1010, 1037, 1043, 1064, 1094, 1107, 1110, 1125, 1139, 1168, 1216, 1226, 1234, 1244, 1252, 1260, 1266, 1282, 1286, 1303, 1308, 1320, 1329, 1336, 1347, 1368, 1373, 1400, 1403, 1409, 1431, 1479, 1485, 1488, 1490, 1494, 1501, 1505, 1512, 1513, 1519, 1522, 2989, 3013, 3022, 3023, 3025, 3035, 3051, 3063, 3065, 3072, 3095, 3098, 3098, 3102, 3104, 3108, 3112, 3115, 3116, 3122, 3128, 3133
Zero-point energy: 208.0 kcal/mol
Entropy at 298.15 K (vibrations below 60 cm^-1 counted as 60): 494.4 J/(mol K)
Rotational constants (GHz): 1.053, 0.380, 0.327

C=C[C@]1([C@@H](CO)B(O)O)OCO[C@]1(CO)OC(F)(F)F, C9H14BF3O7:

Frequencies (harmonic, cm-1): 38, 43, 68, 92, 98, 102, 113, 133, 166, 178, 196, 207, 228, 242, 261, 274, 297, 310, 314, 338, 358, 366, 381, 408, 448, 487, 510, 545, 565, 586, 608, 635, 637, 644, 668, 676, 696, 739, 766, 773, 807, 871, 898, 934, 950, 964, 1011, 1025, 1031, 1037, 1042, 1064, 1069, 1098, 1122, 1129, 1133, 1164, 1174, 1203, 1208, 1224, 1231, 1254, 1266, 1273, 1302, 1304, 1317, 1320, 1348, 1404, 1421, 1424, 1444, 1445, 1452, 1461, 1499, 1530, 1551, 1690, 2984, 3034, 3039, 3076, 3087, 3147, 3150, 3157, 3181, 3252, 3738, 3819, 3855, 3859
Zero-point energy: 161.1 kcal/mol
Entropy at 298.15 K (vibrations below 60 cm^-1 counted as 60): 589.8 J/(mol K)
Rotational constants (GHz): 0.541, 0.270, 0.258